# Computed conformers (isolated molecules, atoms numbered as in the SMILES, hydrogens last, ±0.4 kJ/mol)

## NS(=O)(=O)[C@H]1NC[C@@H]2CCS[C@@H]21

conformer: shape, ΔE (kJ/mol)
- 1: H13-N1-S2-O3 -169°; N1-S2-C5-N6 56°, 0.0
- 2: H13-N1-S2-O3 153°; N1-S2-C5-N6 63°, 2.8
- 3: H13-N1-S2-O3 136°; N1-S2-C5-N6 172°, 2.8
- 4: H13-N1-S2-O3 -7°; N1-S2-C5-N6 58°, 4.2
- 5: H13-N1-S2-O3 177°; N1-S2-C5-N6 171°, 6.8

## NS(=O)(=O)[C@H]1NCC[C@H](F)N1

- 1: H12-N1-S2-O3 143°; N1-S2-C5-N6 74°; S2 on C5 equatorial; F10 on C9 axial, 0.0
- 2: H12-N1-S2-O3 -125°; N1-S2-C5-N6 -49°; S2 on C5 equatorial; F10 on C9 axial, 2.5
- 3: H12-N1-S2-O3 0°; N1-S2-C5-N6 -165°; S2 on C5 equatorial; F10 on C9 axial, 7.3
- 4: H12-N1-S2-O3 -40°; N1-S2-C5-N6 -49°; S2 on C5 equatorial; F10 on C9 axial, 7.4
- 5: H12-N1-S2-O3 0°; N1-S2-C5-N6 59°; S2 on C5 axial; F10 on C9 equatorial, 14.3